Bond lengths and angles of C=CC/C(=N/CC#N)OC (computed, gas phase, atoms numbered as in the SMILES, hydrogens last):

| bond | length (Å) |
| --- | --- |
| C1=C2 | 1.332 |
| C2-C3 | 1.507 |
| C3-C4 | 1.498 |
| C4=N5 | 1.272 |
| N5-C6 | 1.459 |
| C6-C7 | 1.470 |
| C7#N8 | 1.156 |
| C4-O9 | 1.351 |
| O9-C10 | 1.426 |
| C1-H11 | 1.080 |
| C1-H12 | 1.083 |
| C2-H13 | 1.084 |
| C3-H14 | 1.091 |
| C3-H15 | 1.089 |
| C6-H16 | 1.091 |
| C6-H17 | 1.087 |
| C10-H18 | 1.084 |
| C10-H19 | 1.087 |
| C10-H20 | 1.089 |

| angle | value (degrees) |
| --- | --- |
| C1-C2-C3 | 125.2 |
| C2-C3-C4 | 112.8 |
| C3-C4-N5 | 119.7 |
| C3-C4-O9 | 119.9 |
| N5-C4-O9 | 120.3 |
| C4-N5-C6 | 116.0 |
| N5-C6-C7 | 111.2 |
| C6-C7-N8 | 178.2 |
| C4-O9-C10 | 119.8 |